Relaxed molecules: computed positions (Å); atoms in no particular order

18
C5H10N2O
N 0.462 2.143 -1.404
C 0.100 -1.097 1.521
H 1.420 0.359 -1.823
H -0.462 2.548 -1.349
H -2.074 -0.924 -0.161
H -0.136 0.592 -2.620
C 1.075 -1.637 2.445
H -2.108 0.314 -1.421
H 0.932 2.325 -0.526
H 1.599 -0.617 0.130
C 0.533 -0.608 0.334
N -0.222 -0.121 -0.679
O 0.822 -2.107 3.537
C 0.405 0.726 -1.684
H -0.939 -1.108 1.816
H -1.881 0.778 0.278
H 2.123 -1.593 2.088
C -1.646 0.025 -0.479

Bonds of each atom but hydrogen, with their lengths:
N1: H4 1.010, H9 1.012, C14 1.446
C2: C7 1.448, C11 1.355, H15 1.080
C7: C2 1.448, O13 1.215, H17 1.108
C11: C2 1.355, H10 1.085, N12 1.354
N12: C11 1.354, C14 1.456, C18 1.445
O13: C7 1.215
C14: N1 1.446, H3 1.088, H6 1.089, N12 1.456
C18: H5 1.089, H8 1.088, N12 1.445, H16 1.093

Double bonds: C2=C11, C7=O13

SMILES: CN(/C=C/C=O)CN

Atoms in the order of the SMILES: C18, N12, C11, C2, C7, O13, C14, N1


22
C6H14OS
C -0.327 0.052 0.005
H -2.371 0.164 0.637
H 0.527 1.671 -2.239
C 1.089 -2.108 1.064
H -1.286 1.868 -0.535
H 2.021 -2.438 1.517
H -0.734 -1.758 -1.123
C -0.283 1.570 -0.222
H -0.098 2.047 0.742
H 1.749 1.779 -0.975
S 1.315 -0.356 0.738
H -1.587 -1.340 1.109
H -1.206 0.163 1.970
H 0.271 -2.252 1.764
C -1.435 -0.268 0.996
C -0.485 -0.714 -1.303
H 0.923 -2.649 0.134
O 1.363 0.305 2.068
H 0.419 -0.674 -1.912
H 0.700 3.150 -1.306
H -1.297 -0.273 -1.883
C 0.733 2.063 -1.245

Bonds of each atom but hydrogen, with their lengths:
C1: C8 1.536, S11 1.844, C15 1.521, C16 1.524
C4: H6 1.088, S11 1.796, H14 1.086, H17 1.089
C8: C1 1.536, H5 1.092, H9 1.091, C22 1.524
S11: C1 1.844, C4 1.796, O18 1.486
C15: C1 1.521, H2 1.092, H12 1.089, H13 1.089
C16: C1 1.524, H7 1.088, H19 1.091, H21 1.091
O18: S11 1.486
C22: H3 1.088, C8 1.524, H10 1.089, H20 1.089

Double bond: S11=O18

SMILES: CCC(C)(C)[S@](C)=O

Atoms in the order of the SMILES: C22, C8, C1, C16, C15, S11, C4, O18